**Calculated tautomeric equilibria (gas phase, 298.15 K, ±0.3 to 0.9 kcal/mol)**

tautomer A: tautomer B, ΔH (A to B) (kcal/mol), ΔG (A to B) (kcal/mol), B at equilibrium (%)
CP(c1ccncc1N)C(F)CC(=O)c1ccccc1: CP(c1ccncc1N)C(F)C=C(O)c1ccccc1, 9.4, 9.5, <1
CC(C)C(=O)C1CCCN1: CC(C)=C(O)C1CCCN1, 8.4, 8.2, <1
CC(C)C(=O)C1CCCN1: CC(C)C(O)=C1CCCN1, 7.8, 7.9, <1
Oc1ncn[nH]1: Oc1nc[nH]n1, 0.8, 0.8, 20
Oc1ncn[nH]1: Oc1nnc[nH]1, 6.6, 6.5, <1
Oc1ncn[nH]1: O=c1[nH]cn[nH]1, -6.3, -6.4, >99
Oc1ncn[nH]1: O=c1nc[nH][nH]1, 9.7, 9.7, <1
NC(=O)C=COP(=O)(O)O: N=C(O)C=COP(=O)(O)O, 15.2, 13.9, <1
CC(=O)c1cncc(CO)c1: C=C(O)c1cncc(CO)c1, 11.9, 12.3, <1
CSC1CCN(S(C)(=O)=O)C(=O)C1: CSC1C=C(O)N(S(C)(=O)=O)CC1, 14.9, 15.5, <1
COCC(=O)Nc1cccc(C(=O)O)c1: COC=C(O)Nc1cccc(C(=O)O)c1, 25.5, 25.4, <1
COCC(=O)Nc1cccc(C(=O)O)c1: COCC(O)=Nc1cccc(C(=O)O)c1, 14.5, 14.5, <1
CC(=O)NC(F)Cl: CC(O)=NC(F)Cl, 11.3, 11.9, <1
CC(=O)NC(F)Cl: C=C(O)NC(F)Cl, 23.5, 24.4, <1
CC(C)C1CC(Cl)NC1NC(=O)c1ccccc1: CC(C)C1CC(Cl)NC1N=C(O)c1ccccc1, 13.7, 14.2, <1
CSc1cc(OC(C)=O)n[nH]1: C=C(O)Oc1cc(SC)[nH]n1, 23.8, 24.9, <1
CSc1cc(OC(C)=O)n[nH]1: C=C(O)Oc1cc(SC)n[nH]1, 27.5, 28.2, <1
CSc1cc(OC(C)=O)n[nH]1: CSc1cc(OC(C)=O)[nH]n1, 0.0, 0.4, 32
CC(=O)OC1CCC(=O)C(C(C)C)C1: CC(=O)OC1CC=C(O)C(C(C)C)C1, 9.7, 9.5, <1
CC(=O)OC1CCC(=O)C(C(C)C)C1: CC(=O)OC1CCC(O)=C(C(C)C)C1, 8.8, 8.2, <1
CC(=O)OC1CCC(=O)C(C(C)C)C1: C=C(O)OC1CCC(O)=C(C(C)C)C1, 35.4, 35.8, <1
CC(=O)OC1CCC(=O)C(C(C)C)C1: C=C(O)OC1CCC(=O)C(C(C)C)C1, 26.5, 27.1, <1